Deprotonation enthalpies (computed, isolated molecules, 298.15 K, machine-learned potential, ±0.5 kcal/mol)

CC(=O)c1cocc1C(=O)O:

ion formed: atom | deprotonation enthalpy (kcal/mol)
CC(=O)c1cocc1C(=O)[O-]: O | 335.9

C#Cc1cccc(NC(=O)CBr)c1:

C#Cc1cccc([N-]C(=O)CBr)c1: N | 339.4
C#Cc1cccc(NC(=O)[CH-]Br)c1: C | 355.0
[C-]#Cc1cccc(NC(=O)CBr)c1: C | 366.8

N#CCOC(=O)C(O)CO:

N#CCOC(=O)C([O-])CO: O | 351.2
N#CCOC(=O)C(O)C[O-]: O | 352.3
N#CCOC(=O)[C-](O)CO: C | 352.9
N#C[CH-]OC(=O)C(O)CO: C | 358.7

Cc1cccc(NCS)c1:

Cc1cccc(NC[S-])c1: S | 345.0
Cc1cccc([N-]CS)c1: N | 357.1

C=CN1CCC(C#N)C1:

C=CN1CC[C-](C#N)C1: C | 367.6